Calculated isomers (gas phase, 298.15 K, ±0.2 kcal/mol):

**C10H11FO2Si**

isomer: ΔH relative to the lowest isomer listed (kcal/mol)
O=C(/C=C(/O)[SiH3])Cc1ccc(F)cc1: 3.8
O=C(/C=C(\O)[SiH3])Cc1ccc(F)cc1: 0.0

**C9H14OS**

O=C[C@H]1CS[C@H]2CCC[C@H]2C1: 0.8
O=C[C@H]1CS[C@@H]2CCC[C@@H]2C1: 0.5
O=C[C@H]1CS[C@@H]2CCC[C@H]2C1: 0.0
O=C[C@H]1CS[C@H]2CCC[C@@H]2C1: 0.0

**C16H29N5S**

CN(C)[C@]12CCCCC[C@]1(N(C)c1ncsc1N)NCCC2: 3.3
CN(C)[C@]12CCCCC[C@@]1(N(C)c1ncsc1N)NCCC2: 0.0